## Conformers, calculated (isolated molecules, atoms numbered as in the SMILES, hydrogens last, ±0.4 kJ/mol)

### CC/C(C)=C\CC(=O)O

conformer: shape | relative energy (kJ/mol)
1: C1-C2-C3-C4 84°; C3-C5-C6-C7 114°; C5-C6-C7-O8 85°; C6-C7-O9-H21 177° | 0.0
2: C1-C2-C3-C4 84°; C3-C5-C6-C7 -96°; C5-C6-C7-O8 105°; C6-C7-O9-H21 177° | 0.0
3: C1-C2-C3-C4 -84°; C3-C5-C6-C7 -130°; C5-C6-C7-O8 -9°; C6-C7-O9-H21 179° | 0.3
4: C1-C2-C3-C4 85°; C3-C5-C6-C7 -132°; C5-C6-C7-O8 -6°; C6-C7-O9-H21 179° | 0.3
5: C1-C2-C3-C4 83°; C3-C5-C6-C7 -91°; C5-C6-C7-O8 -164°; C6-C7-O9-H21 -4° | 10.4

### CC/C(C)=C/CCO

1: C1-C2-C3-C4 -178°; C3-C5-C6-C7 -102°; C5-C6-C7-O8 62°; C6-C7-O8-H22 -52° | 0.0
2: C1-C2-C3-C4 66°; C3-C5-C6-C7 105°; C5-C6-C7-O8 -62°; C6-C7-O8-H22 52° | 0.1
3: C1-C2-C3-C4 179°; C3-C5-C6-C7 -83°; C5-C6-C7-O8 -58°; C6-C7-O8-H22 62° | 5.5
4: C1-C2-C3-C4 -63°; C3-C5-C6-C7 -88°; C5-C6-C7-O8 -58°; C6-C7-O8-H22 62° | 5.9
5: C1-C2-C3-C4 65°; C3-C5-C6-C7 102°; C5-C6-C7-O8 176°; C6-C7-O8-H22 180° | 6.9

### CC/C(C)=C/Cl

1: C1-C2-C3-C4 69° | 0.0
2: C1-C2-C3-C4 179° | 0.3

### CC/C(C)=C\OC(C)=O

1: C1-C2-C3-C4 74°; C3-C5-O6-C7 -179°; C5-O6-C7-C8 180° | 0.0
2: C1-C2-C3-C4 78°; C3-C5-O6-C7 177°; C5-O6-C7-C8 179° | 0.0
3: C1-C2-C3-C4 -179°; C3-C5-O6-C7 -180°; C5-O6-C7-C8 180° | 9.9
4: C1-C2-C3-C4 76°; C3-C5-O6-C7 -138°; C5-O6-C7-C8 4° | 24.7
5: C1-C2-C3-C4 -79°; C3-C5-O6-C7 -128°; C5-O6-C7-C8 3° | 25.0

### CC/C(C)=C/c1ccc(OC)cc1

1: C1-C2-C3-C4 62°; C3-C5-C6-C7 -39°; C8-C9-O10-C11 0° | 0.0
2: C1-C2-C3-C4 -63°; C3-C5-C6-C7 -142°; C8-C9-O10-C11 0° | 0.2
3: C1-C2-C3-C4 179°; C3-C5-C6-C7 -42°; C8-C9-O10-C11 0° | 1.0
4: C1-C2-C3-C4 -73°; C3-C5-C6-C7 142°; C8-C9-O10-C11 179° | 1.5
5: C1-C2-C3-C4 74°; C3-C5-C6-C7 -141°; C8-C9-O10-C11 0° | 1.7

### CC/C(C)=C\c1ccc(OC)cc1

1: C1-C2-C3-C4 -73°; C3-C5-C6-C7 -41°; C8-C9-O10-C11 0° | 0.0
2: C1-C2-C3-C4 -74°; C3-C5-C6-C7 -41°; C8-C9-O10-C11 -180° | 0.1
3: C1-C2-C3-C4 -49°; C3-C5-C6-C7 -137°; C8-C9-O10-C11 180° | 3.0